Geometry (calculated, isolated molecules, Å, at the energy minimum):

27
C10H14F2O
H 0.864 -2.058 -0.858
C 2.715 0.037 -1.352
C 0.392 2.195 0.831
O 2.613 0.282 0.981
C -1.221 -2.012 -0.400
F 2.090 0.882 -2.207
H 3.743 0.363 -1.209
C 1.966 0.038 -0.013
H -2.132 2.042 0.003
H 0.882 2.537 -0.083
C 0.492 -0.196 0.002
C 0.101 -1.409 -0.443
C -0.984 0.452 1.932
H -0.183 0.240 2.639
H -1.593 -0.444 1.835
H -2.038 -1.470 0.050
C -0.397 0.903 0.590
H -0.303 2.974 1.145
H 1.146 2.075 1.604
H -2.149 0.403 -0.644
C -1.448 -3.239 -0.888
H -2.430 -3.688 -0.844
H -0.653 -3.817 -1.340
C -1.508 1.249 -0.410
H -1.608 1.246 2.347
F 2.717 -1.192 -1.924
H -1.075 1.607 -1.344

Structure: C=C/C=C(/C(=O)C(F)F)C(C)(C)C